Cross cut from gold, Au58, calculated:

Root-mean-square spreads of the atoms along three axes (Å): as cut 3.8 × 3.7 × 3.6, relaxed 3.0 × 2.8 × 2.4

Energy released: 36.7 eV, error not measured

---

House cut from silicon, H48Si51, heated, 1.5 ps at each temperature:

temperature (K),bonds left from before heating,pieces,outcome
300,100%,1,holds its shape
700,100%,1,holds its shape
1100,100%,1,holds its shape
1600,100%,1,holds its shape
2200,100%,1,holds its shape

---

Rocket cut from silicon, H40Si28, heated, 1.5 ps at each temperature:

temperature (K)	bonds left from before heating	pieces	outcome
300	100%	1	holds its shape
700	100%	1	holds its shape
1100	100%	1	holds its shape
1600	100%	1	holds its shape
2200	100%	1	holds its shape

---

Snowman cut from zinc sulfide, Zn12S12, heated, 1.5 ps at each temperature:

temperature (K)  bonds left from before heating  pieces  outcome
300              100%                            1       bends but holds
700              94%                             1       bends but holds
1100             85%                             1       rearranges
1600             82%                             1       rearranges
2200             64%                             1       loses its order

Relaxed (Å):
S -4.87 1.18 0.93
Zn -3.45 -0.38 1.13
Zn -0.62 -0.11 8.56
Zn -3.06 2.38 0.45
S -1.58 -1.50 1.28
S -0.28 -2.16 8.19
S -1.39 1.75 -1.11
S -1.95 0.93 4.32
S -0.70 2.05 8.19
S -1.86 3.99 1.60
Zn -0.88 -0.93 3.43
Zn -0.54 0.36 0.43
Zn 0.71 -1.51 6.32
Zn 1.65 1.95 7.95
Zn -0.41 3.65 -0.20
Zn -1.00 2.31 2.78
Zn -0.52 1.35 6.00
S 0.80 -2.21 4.17
S 0.99 1.12 2.08
S 1.68 0.68 6.00
S 3.21 2.83 9.15
S 1.71 4.36 -0.41
Zn 2.40 -0.47 3.81
Zn 1.91 2.73 0.91